# Bonds broken and formed (computed, gas phase, 298.15 K, bond dissociation enthalpies in kJ/mol, ±2 kJ/mol)

CC(=O)OC1CCN(Br)C1 + Br -> CBr + O=COC1CCN(Br)C1: ΔH 52.1 kJ/mol
  broken: C-C in CC(=O)OC1CCN(Br)C1 396.3, Br-H in Br 364.7
  formed: C-Br in CBr 293.5, C-H in O=COC1CCN(Br)C1 415.4

CSc1ccc2cc(C(C)C)oc2c1 + C -> CSc1ccc2cc(C)oc2c1 + CCC: ΔH 16.7 kJ/mol
  broken: C-C in CSc1ccc2cc(C(C)C)oc2c1 462.7, C-H in C 438.0
  formed: C-C in CSc1ccc2cc(C)oc2c1 472.2, C-H in CCC 411.8